Computed conformers (isolated molecules, atoms numbered as in the SMILES, hydrogens last, machine-learned potential, ±0.4 kJ/mol)

O=C(O)N(C(=O)[C@H]1Oc2ccnnc21)c1nncs1:

| conformer | shape | ΔE (kJ/mol) |
| --- | --- | --- |
| 1 | O1-C2-O3-H20 180°; O1-C2-N4-C5 -175°; C2-N4-C5-O6 -6°; N4-C5-C7-O8 -156°; C2-N4-C15-N16 139°; hydrogen bond O3-H···O6 1.63 Å | 0.00 |
| 2 | O1-C2-O3-H20 -176°; O1-C2-N4-C5 -10°; C2-N4-C5-O6 168°; N4-C5-C7-O8 -162°; C2-N4-C15-N16 10°; hydrogen bond O3-H···N16 1.62 Å | 1.38 |
| 3 | O1-C2-O3-H20 173°; O1-C2-N4-C5 14°; C2-N4-C5-O6 -158°; N4-C5-C7-O8 42°; C2-N4-C15-N16 -19°; hydrogen bond O3-H···N16 1.65 Å | 8.51 |
| 4 | O1-C2-O3-H20 -179°; O1-C2-N4-C5 171°; C2-N4-C5-O6 10°; N4-C5-C7-O8 155°; C2-N4-C15-N16 -154°; hydrogen bond O3-H···O6 1.60 Å | 15.69 |

O=C(O)N(C(=O)Nc1cc[nH]c1)[C@H]1CNc2sc(O)nc21:

| conformer | shape | ΔE (kJ/mol) |
| --- | --- | --- |
| 1 | O1-C2-O3-H22 3°; O1-C2-N4-C5 6°; C2-N4-C5-O6 174°; N4-C5-N7-C8 179°; C5-N7-C8-C9 -178°; hydrogen bond N7-H···O1 1.80 Å | 0.00 |
| 2 | O1-C2-O3-H22 -1°; O1-C2-N4-C5 2°; C2-N4-C5-O6 -178°; N4-C5-N7-C8 -179°; C5-N7-C8-C9 -3°; hydrogen bond N7-H···O1 1.78 Å | 0.62 |
| 3 | O1-C2-O3-H22 -176°; O1-C2-N4-C5 178°; C2-N4-C5-O6 -4°; N4-C5-N7-C8 -177°; C5-N7-C8-C9 -25°; hydrogen bond O3-H···O6 1.57 Å | 5.93 |
| 4 | O1-C2-O3-H22 3°; O1-C2-N4-C5 6°; C2-N4-C5-O6 174°; N4-C5-N7-C8 179°; C5-N7-C8-C9 0°; hydrogen bond N7-H···O1 1.78 Å | 7.30 |

O=C(O)N(C(=O)Nc1ccccc1)c1nn[nH]n1:

| conformer | shape | ΔE (kJ/mol) |
| --- | --- | --- |
| 1 | O1-C2-O3-H19 -1°; O1-C2-N4-C5 0°; C2-N4-C5-O6 180°; N4-C5-N7-C8 179°; C5-N7-C8-C9 -174°; hydrogen bond N7-H···O1 1.82 Å | 0.00 |
| 2 | O1-C2-O3-H19 -179°; O1-C2-N4-C5 -171°; C2-N4-C5-O6 -15°; N4-C5-N7-C8 178°; C5-N7-C8-C9 -20°; hydrogen bond O3-H···O6 1.62 Å; hydrogen bond N7-H···N15 2.05 Å | 0.08 |
| 3 | O1-C2-O3-H19 -167°; O1-C2-N4-C5 18°; C2-N4-C5-O6 162°; N4-C5-N7-C8 176°; C5-N7-C8-C9 -175°; hydrogen bond O3-H···N18 1.95 Å; hydrogen bond N7-H···O1 1.81 Å | 17.57 |
| 4 | O1-C2-O3-H19 -6°; O1-C2-N4-C5 109°; C2-N4-C5-O6 0°; N4-C5-N7-C8 179°; C5-N7-C8-C9 9°; hydrogen bond N7-H···N15 1.90 Å | 35.10 |

O=C(O)N(C(=O)Nc1ccccn1)c1ccccc1:

| conformer | shape | ΔE (kJ/mol) |
| --- | --- | --- |
| 1 | O1-C2-O3-H20 -180°; O1-C2-N4-C5 180°; C2-N4-C5-O6 0°; N4-C5-N7-C8 179°; C5-N7-C8-C9 0°; hydrogen bond O3-H···O6 1.61 Å | 0.00 |
| 2 | O1-C2-O3-H20 0°; O1-C2-N4-C5 -1°; C2-N4-C5-O6 -180°; N4-C5-N7-C8 -179°; C5-N7-C8-C9 1°; hydrogen bond N7-H···O1 1.83 Å | 9.58 |
| 3 | O1-C2-O3-H20 180°; O1-C2-N4-C5 0°; C2-N4-C5-O6 180°; N4-C5-N7-C8 180°; C5-N7-C8-C9 0°; hydrogen bond N7-H···O1 1.82 Å | 19.07 |
| 4 | O1-C2-O3-H20 -3°; O1-C2-N4-C5 166°; C2-N4-C5-O6 -28°; N4-C5-N7-C8 173°; C5-N7-C8-C9 3° | 32.19 |